A relaxed molecule: calculated positions (Å); atoms in the order of the SMILES, hydrogens last

28
C12H12O4
O 0.411 -2.060 -1.710
C 0.628 -1.084 -2.407
C -0.400 -0.082 -2.771
C -1.387 0.324 -1.963
C -1.602 -0.108 -0.531
O -1.918 -1.451 -0.404
O -0.413 0.253 0.154
C -0.461 0.301 1.524
C -1.514 -0.190 2.290
C -1.455 -0.062 3.678
C -0.364 0.530 4.298
C 0.689 1.003 3.519
C 0.642 0.892 2.137
C 2.008 -0.870 -2.937
C 2.615 0.459 -2.790
O 2.146 0.006 -4.054
H -0.301 0.354 -3.755
H -2.089 1.054 -2.345
H -2.437 0.444 -0.101
H -1.203 -1.945 -0.840
H -2.345 -0.695 1.828
H -2.273 -0.445 4.272
H -0.329 0.617 5.373
H 1.547 1.461 3.987
H 1.447 1.259 1.517
H 2.637 -1.750 -2.939
H 3.691 0.525 -2.691
H 2.031 1.254 -2.342

Bonds of each atom but hydrogen, with their lengths:
O1: C2 1.219
C2: O1 1.219, C3 1.481, C14 1.494
C3: C2 1.481, C4 1.339, H17 1.081
C4: C3 1.339, C5 1.511, H18 1.082
C5: C4 1.511, O6 1.386, O7 1.419, H19 1.089
O6: C5 1.386, H20 0.972
O7: C5 1.419, C8 1.372
C8: O7 1.372, C9 1.392, C13 1.393
C9: C8 1.392, C10 1.395, H21 1.077
C10: C9 1.395, C11 1.387, H22 1.081
C11: C10 1.387, C12 1.393, H23 1.079
C12: C11 1.393, C13 1.387, H24 1.079
C13: C8 1.393, C12 1.387, H25 1.080
C14: C2 1.494, C15 1.468, O16 1.426, H26 1.082
C15: C14 1.468, O16 1.422, H27 1.083, H28 1.083
O16: C14 1.426, C15 1.422

Double bonds: O1=C2, C3=C4
Aromatic bonds: C8:C9, C8:C13, C9:C10, C10:C11, C11:C12, C12:C13

SMILES: O=C(/C=C\[C@@H](O)Oc1ccccc1)[C@@H]1CO1